## Conformers (calculated, isolated molecules, atoms numbered as in the SMILES, hydrogens last, machine-learned potential, ±0.4 kJ/mol)

### CC(=O)O[C@@H](C)Cc1ccccc1CO[C@H]1CCC[C@@H](C(C)=O)N1

| conformer | shape | energy above the lowest (kJ/mol) |
| --- | --- | --- |
| 1 | C1-C2-O4-C5 -180°; C2-O4-C5-C6 81°; O4-C5-C7-C8 -172°; C5-C7-C8-C9 -63°; C12-C13-C14-O15 104°; O15 on C16 equatorial; C21 on C20 equatorial | 0.00 |
| 2 | C1-C2-O4-C5 172°; C2-O4-C5-C6 139°; O4-C5-C7-C8 50°; C5-C7-C8-C9 -101°; C12-C13-C14-O15 -119°; O15 on C16 equatorial; C21 on C20 equatorial | 0.01 |
| 3 | C1-C2-O4-C5 179°; C2-O4-C5-C6 158°; O4-C5-C7-C8 176°; C5-C7-C8-C9 107°; C12-C13-C14-O15 38°; O15 on C16 axial; C21 on C20 axial | 1.05 |
| 4 | C1-C2-O4-C5 173°; C2-O4-C5-C6 139°; O4-C5-C7-C8 51°; C5-C7-C8-C9 -99°; C12-C13-C14-O15 -121°; O15 on C16 equatorial; C21 on C20 equatorial | 2.97 |
| 5 | C1-C2-O4-C5 180°; C2-O4-C5-C6 159°; O4-C5-C7-C8 -54°; C5-C7-C8-C9 83°; C12-C13-C14-O15 110°; O15 on C16 equatorial; C21 on C20 equatorial | 3.34 |

### CN(C)c1cccc(S(=O)(=O)NCC(N)=O)c1

| conformer | shape | energy above the lowest (kJ/mol) |
| --- | --- | --- |
| 1 | C1-N2-C4-C5 -18°; C7-C8-S9-O10 17°; C8-S9-N12-C13 -51°; S9-N12-C13-C14 -70°; N12-C13-C14-N15 -41° | 0.00 |
| 2 | C1-N2-C4-C5 -11°; C7-C8-S9-O10 20°; C8-S9-N12-C13 -79°; S9-N12-C13-C14 94°; N12-C13-C14-N15 28° | 2.15 |
| 3 | C1-N2-C4-C5 15°; C7-C8-S9-O10 165°; C8-S9-N12-C13 -62°; S9-N12-C13-C14 -146°; N12-C13-C14-N15 18° | 2.51 |
| 4 | C1-N2-C4-C5 15°; C7-C8-S9-O10 -165°; C8-S9-N12-C13 62°; S9-N12-C13-C14 142°; N12-C13-C14-N15 -18° | 2.69 |
| 5 | C1-N2-C4-C5 165°; C7-C8-S9-O10 36°; C8-S9-N12-C13 -76°; S9-N12-C13-C14 -93°; N12-C13-C14-N15 36°; hydrogen bond N15-H···O11 2.02 Å | 4.43 |